Computed electron affinities of radicals (isolated molecules, 298.15 K, machine-learned potential, ±0.02 eV):

radical: anion, electron affinity (eV)
C#C[C](O)C(=O)OCOC(C)=O: C#C[C-](O)C(=O)OCOC(C)=O, 1.828
C#C[C](O)C(=O)OCSC: C#C[C-](O)C(=O)OCSC, 1.883
C#CC(O)C(=O)OCOC([CH2])=O: C#CC(O)C(=O)OCOC([CH2-])=O, 2.411
C#CC([O])C(=O)OCOC(C)=O: C#CC([O-])C(=O)OCOC(C)=O, 2.931
C#CC([O])C(=O)OCSC: C#CC([O-])C(=O)OCSC, 3.020
[C]#CC(O)C(=O)OCSC: [C-]#CC(O)C(=O)OCSC, 3.665
[C]#CC(O)C(=O)OCOC(C)=O: [C-]#CC(O)C(=O)OCOC(C)=O, 3.749